Enthalpies of isomers, calculated (isolated molecules, 298.15 K)

C13H25NO (±1 kJ/mol):

isomer: ΔH relative to the lowest isomer listed (kJ/mol)
CCO[C@@H]1NCC[C@H]2CCCCCC[C@@H]21: 0.0
CCO[C@@H]1NCC[C@@H]2CCCCCC[C@H]21: 4.2
CCO[C@@H]1NCC[C@@H]2CCCCCC[C@@H]21: 6.9
CCO[C@@H]1NCC[C@H]2CCCCCC[C@H]21: 7.3

C10H9ClO (±2 kJ/mol):

CCc1cc2ccc(Cl)cc2o1: 0.0
CCc1ccc2cc(Cl)oc2c1: 22.6
O=C/C=C/c1cccc(CCl)c1: 52.9
C=Cc1cccc(C(=O)CCl)c1: 54.2
O=C1CC[C@@H]1c1ccc(Cl)cc1: 66.9
O=C(c1ccc(Cl)cc1)C1CC1: 68.6
O/C=C/C=C/c1ccc(Cl)cc1: 80.3
O[C@@H]1C=C(c2ccc(Cl)cc2)C1: 127.8
OCC=C=Cc1ccc(Cl)cc1: 160.7
COc1ccc(C=C=CCl)cc1: 196.6
OC[C@@H]1C=C1c1ccc(Cl)cc1: 231.7
ClCC1=C[C@@H]1Oc1ccccc1: 259.8

C16H18N2O2S (±1.3 kJ/mol):

C=Cc1cc(S(=O)(=O)[C@@H]2NC[C@H]3CC[C@H]32)cc2cc[nH]c12: 0.0
C=Cc1cc(S(=O)(=O)[C@@H]2NC[C@@H]3CC[C@@H]32)cc2cc[nH]c12: 14.3
C=Cc1cc(S(=O)(=O)[C@@H]2NC[C@@H]3CC[C@H]32)cc2cc[nH]c12: 99.7
C=Cc1cc(S(=O)(=O)[C@@H]2NC[C@H]3CC[C@@H]32)cc2cc[nH]c12: 100.8